## Geometry (calculated, isolated molecules, Å, at the energy minimum)

### c1ccc2c(NCc3ccc4[nH]cnc4n3)onc2c1, C14H11N5O

31
C14H11N5O
C -2.55 -2.62 4.26
C -2.22 -3.11 2.95
C -1.66 -2.29 2.01
C -1.40 -0.94 2.38
C -0.87 0.17 1.75
N -0.41 0.38 0.50
C 0.31 1.58 0.16
C 0.90 1.44 -1.22
C 1.46 2.58 -1.84
C 2.03 2.48 -3.09
C 2.01 1.21 -3.66
N 2.45 0.68 -4.85
C 2.13 -0.65 -4.82
N 1.53 -1.02 -3.72
C 1.44 0.13 -2.97
N 0.89 0.23 -1.76
O -0.87 1.20 2.59
N -1.42 0.83 3.85
C -1.72 -0.45 3.68
C -2.32 -1.33 4.64
H -3.00 -3.30 4.96
H -2.43 -4.14 2.71
H -1.41 -2.65 1.03
H -0.21 -0.42 -0.08
H -0.36 2.44 0.19
H 1.11 1.78 0.88
H 1.42 3.53 -1.33
H 2.46 3.34 -3.59
H 2.91 1.16 -5.60
H 2.37 -1.30 -5.64
H -2.57 -0.97 5.62

Rotational constants (GHz): 0.970, 0.144, 0.125

### c1ccc2c(O[C@@]34CCCC[C@@H]3CCC4)cccc2c1, C19H22O

42
C19H22O
C 1.72 -0.38 4.65
C 0.53 0.18 4.12
C 0.39 0.34 2.77
C 1.42 -0.06 1.88
C 1.29 0.09 0.47
O 0.13 0.67 0.07
C -0.43 0.45 -1.24
C -0.61 -1.04 -1.52
C -1.59 -1.69 -0.56
C -2.95 -1.01 -0.64
C -2.83 0.47 -0.33
C -1.78 1.17 -1.19
C -2.12 1.37 -2.66
C -0.78 1.77 -3.29
C 0.32 1.17 -2.38
C 2.32 -0.31 -0.36
C 3.49 -0.87 0.18
C 3.65 -1.03 1.53
C 2.61 -0.62 2.41
C 2.73 -0.77 3.82
H 1.82 -0.49 5.72
H -0.26 0.49 4.79
H -0.51 0.76 2.35
H -0.97 -1.14 -2.54
H 0.36 -1.54 -1.48
H -1.21 -1.62 0.46
H -1.68 -2.76 -0.79
H -3.66 -1.48 0.05
H -3.36 -1.15 -1.65
H -2.54 0.58 0.72
H -3.79 0.97 -0.45
H -1.58 2.16 -0.76
H -2.49 0.44 -3.10
H -2.90 2.12 -2.81
H -0.69 1.42 -4.32
H -0.69 2.86 -3.32
H 0.97 0.50 -2.93
H 0.94 1.96 -1.95
H 2.24 -0.18 -1.43
H 4.28 -1.17 -0.49
H 4.55 -1.46 1.94
H 3.64 -1.20 4.22

Rotational constants (GHz): 0.665, 0.237, 0.203

### c1ccc2c(O[C@@H]3CC[C@H]4NCCCCC[C@@H]43)cccc2c1, C20H25NO

47
C20H25NO
C -5.44 -0.74 0.05
C -4.43 0.09 -0.48
C -3.11 -0.14 -0.16
C -2.76 -1.21 0.69
C -1.39 -1.48 1.04
O -0.50 -0.63 0.48
C 0.89 -0.87 0.70
C 1.32 -0.44 2.12
C 2.02 0.91 1.95
C 1.66 1.37 0.54
N 2.56 2.39 0.05
C 2.10 3.07 -1.17
C 2.91 2.68 -2.41
C 3.30 1.21 -2.52
C 2.18 0.21 -2.76
C 1.11 0.09 -1.67
C 1.66 0.05 -0.24
C -1.08 -2.53 1.86
C -2.10 -3.36 2.38
C -3.42 -3.13 2.07
C -3.77 -2.05 1.22
C -5.12 -1.78 0.88
H -6.47 -0.55 -0.21
H -4.69 0.91 -1.13
H -2.33 0.49 -0.56
H 1.09 -1.93 0.49
H 1.97 -1.18 2.58
H 0.43 -0.36 2.75
H 1.74 1.64 2.71
H 3.11 0.80 1.99
H 0.62 1.73 0.54
H 2.70 3.08 0.78
H 1.04 2.86 -1.33
H 2.19 4.15 -1.03
H 2.35 2.99 -3.30
H 3.83 3.27 -2.41
H 4.01 1.12 -3.35
H 3.85 0.95 -1.62
H 1.68 0.43 -3.71
H 2.64 -0.77 -2.88
H 0.38 0.90 -1.75
H 0.54 -0.83 -1.85
H 2.69 -0.31 -0.25
H -0.05 -2.73 2.13
H -1.83 -4.18 3.02
H -4.20 -3.76 2.47
H -5.89 -2.42 1.28

Rotational constants (GHz): 0.556, 0.155, 0.138